Electron affinities of radicals (calculated, isolated molecules, 298.15 K, ±1.6 kJ/mol)

radical: anion | electron affinity (kJ/mol)
[C]#CC=S: [C-]#CC=S | 365